**Conformers, computed (gas phase, atoms numbered as in the SMILES, hydrogens last, machine-learned potential, ±0.4 kJ/mol)**

NC1=C[C@H]1c1cccs1:

| conformer | shape | energy above the lowest (kJ/mol) |
| --- | --- | --- |
| 1 | H10-N1-C2-C3 -160°; C3-C4-C5-C6 13° | 0.00 |
| 2 | H10-N1-C2-C3 26°; C3-C4-C5-C6 21° | 1.15 |

N[C@H]1C=C1C(F)(F)F:

| conformer | shape | energy above the lowest (kJ/mol) |
| --- | --- | --- |
| 1 | H9-N1-C2-C3 -160°; C3-C4-C5-F6 -125° | 0.00 |
| 2 | H9-N1-C2-C3 -25°; C3-C4-C5-F6 -8° | 2.00 |
| 3 | H9-N1-C2-C3 102°; C3-C4-C5-F6 -120° | 2.91 |

N[C@H]1C=C1Oc1ccccc1:

| conformer | shape | energy above the lowest (kJ/mol) |
| --- | --- | --- |
| 1 | H12-N1-C2-C3 100°; C3-C4-O5-C6 177°; C4-O5-C6-C7 162° | 0.00 |
| 2 | H12-N1-C2-C3 -39°; C3-C4-O5-C6 1°; C4-O5-C6-C7 -175° | 3.96 |
| 3 | H12-N1-C2-C3 -42°; C3-C4-O5-C6 -170°; C4-O5-C6-C7 -149° | 4.94 |
| 4 | H12-N1-C2-C3 -42°; C3-C4-O5-C6 179°; C4-O5-C6-C7 -31° | 7.52 |
| 5 | H12-N1-C2-C3 95°; C3-C4-O5-C6 -174°; C4-O5-C6-C7 -145° | 9.25 |